Vibrations (computed, isolated molecules, harmonic)

**COc1ccc([C@@H]2COO2)cc1, C9H10O3**

Harmonic vibrations (cm^-1): 43, 83, 93, 116, 197, 217, 253, 273, 350, 410, 433, 466, 545, 579, 641, 674, 737, 802, 819, 825, 850, 868, 934, 953, 985, 1002, 1029, 1048, 1082, 1108, 1133, 1174, 1183, 1193, 1214, 1248, 1278, 1290, 1322, 1338, 1350, 1413, 1461, 1480, 1507, 1517, 1523, 1558, 1631, 1666, 3024, 3050, 3055, 3093, 3130, 3161, 3177, 3190, 3210, 3223
Zero-point energy: 461.8 kJ/mol
Entropy at 298.15 K (vibrations below 60 cm^-1 counted as 60): 427.8 J/(mol K)
Rotational constants (GHz): 3.463, 0.424, 0.399

**CCOc1ncnc(OC)c1C(N)=O, C8H11N3O3**

Harmonic vibrations (cm^-1): 46, 50, 90, 92, 116, 126, 187, 190, 229, 244, 262, 270, 326, 365, 408, 426, 466, 490, 548, 574, 626, 681, 715, 745, 759, 819, 837, 864, 895, 999, 1004, 1070, 1101, 1127, 1140, 1167, 1185, 1186, 1205, 1282, 1304, 1312, 1352, 1386, 1403, 1426, 1442, 1487, 1494, 1495, 1506, 1508, 1510, 1530, 1615, 1622, 1637, 1765, 3054, 3067, 3067, 3113, 3135, 3146, 3154, 3175, 3188, 3583, 3714
Zero-point energy: 521.0 kJ/mol
Entropy at 298.15 K (vibrations below 60 cm^-1 counted as 60): 489.3 J/(mol K)
Rotational constants (GHz): 1.129, 0.514, 0.365

**C#CC[C@H]1C=C[C@@H](S(C)(=O)=O)C=C1, C10H12O2S**

Harmonic vibrations (cm^-1): 49, 68, 73, 105, 167, 180, 186, 261, 269, 280, 307, 341, 375, 396, 464, 477, 521, 549, 588, 619, 643, 660, 723, 749, 749, 834, 880, 898, 918, 948, 970, 972, 994, 1004, 1010, 1048, 1083, 1112, 1156, 1182, 1218, 1235, 1244, 1261, 1334, 1352, 1367, 1370, 1382, 1417, 1443, 1455, 1456, 1481, 1684, 1731, 2176, 2991, 3014, 3045, 3064, 3086, 3158, 3159, 3171, 3181, 3194, 3195, 3460
Zero-point energy: 521.2 kJ/mol
Entropy at 298.15 K (vibrations below 60 cm^-1 counted as 60): 470.9 J/(mol K)
Rotational constants (GHz): 1.270, 0.514, 0.464